Conformers of C=C[C@H](S)OC/C=C\N (computed, isolated molecules, atoms numbered as in the SMILES, hydrogens last, ±0.004 eV)

conformer	shape	relative energy (eV)
1	C1-C2-C3-S4 123°; C2-C3-S4-H14 -59°; C2-C3-O5-C6 -171°; C3-O5-C6-C7 59°; O5-C6-C7-C8 -109°	0.000
2	C1-C2-C3-S4 -109°; C2-C3-S4-H14 -62°; C2-C3-O5-C6 -172°; C3-O5-C6-C7 59°; O5-C6-C7-C8 -108°	0.042
3	C1-C2-C3-S4 -118°; C2-C3-S4-H14 80°; C2-C3-O5-C6 -163°; C3-O5-C6-C7 63°; O5-C6-C7-C8 47°; hydrogen bond N9-H···O5 2.18 Å	0.094
4	C1-C2-C3-S4 -107°; C2-C3-S4-H14 -43°; C2-C3-O5-C6 -162°; C3-O5-C6-C7 -163°; O5-C6-C7-C8 80°	0.095
5	C1-C2-C3-S4 -15°; C2-C3-S4-H14 -56°; C2-C3-O5-C6 -163°; C3-O5-C6-C7 177°; O5-C6-C7-C8 -54°; hydrogen bond N9-H···O5 2.20 Å	0.123